# Conformers (computed, isolated molecules, atoms numbered as in the SMILES, hydrogens last, ±0.004 eV)

## CN(C)COC(=O)/C=C\C(C)(C)C

{"conformer": "1", "shape": "C1-N2-C4-O5 65°; N2-C4-O5-C6 178°; C4-O5-C6-O7 0°; O5-C6-C8-C9 179°; C8-C9-C10-C11 62°", "relative_energy_ev": 0.000}
{"conformer": "2", "shape": "C1-N2-C4-O5 64°; N2-C4-O5-C6 -178°; C4-O5-C6-O7 1°; O5-C6-C8-C9 41°; C8-C9-C10-C11 162°", "relative_energy_ev": 0.062}
{"conformer": "3", "shape": "C1-N2-C4-O5 67°; N2-C4-O5-C6 179°; C4-O5-C6-O7 -1°; O5-C6-C8-C9 -47°; C8-C9-C10-C11 83°", "relative_energy_ev": 0.063}
{"conformer": "4", "shape": "C1-N2-C4-O5 65°; N2-C4-O5-C6 177°; C4-O5-C6-O7 2°; O5-C6-C8-C9 103°; C8-C9-C10-C11 117°", "relative_energy_ev": 0.085}

## F/N=C/C=C/C(F)(F)F

{"conformer": "1", "shape": "N2-C3-C4-C5 180°; C4-C5-C6-F7 0°", "relative_energy_ev": 0.000}
{"conformer": "2", "shape": "N2-C3-C4-C5 -1°; C4-C5-C6-F7 -1°", "relative_energy_ev": 0.119}